Torsional profiles of N#CCc1cccs1, computed (gas phase, the rest relaxed at each angle, atoms numbered as in the SMILES, hydrogens last, ±0.4 kJ/mol)

C2-C3-C4-C5 angle (degrees)  energy (kJ/mol)
0                            0
15                           0
30                           2
45                           3
60                           4
75                           4
90                           3
105                          3
120                          3
135                          3
150                          4
165                          5
180                          5
195                          5
210                          4
225                          3
240                          3
255                          3
270                          3
285                          4
300                          4
315                          3
330                          2
345                          0